Isomers of C8H9NOS, calculated (isolated molecules, 298.15 K, from a machine-learned potential, ±2 kJ/mol)

isomer: relative enthalpy (kJ/mol)
O=C(NCS)c1ccccc1: 0.0
CSc1ccnc(C(C)=O)c1: 43.6
NC(=S)COc1ccccc1: 63.4
N#CCc1ccc(CCO)s1: 97.9
SC/N=C/Oc1ccccc1: 123.4
N#CCCSCc1ccco1: 133.2
C/N=C(/C=O)Cc1cccs1: 144.4
C=C[C@H](S/C=C\C#N)C(C)=O: 190.6
C=Cc1cccnc1[S@](C)=O: 190.9
C[S@](=O)/C=C/C=C/C=C/C#N: 270.9
CC#CCOC(=S)CCC#N: 271.0
CO/N=C/C=C/c1cccs1: 279.6